**Conformers of CS(=O)(=O)c1cccc(S(=O)(=O)NCCl)c1 (computed, isolated molecules, atoms numbered as in the SMILES, hydrogens last, ±0.1 kcal/mol)**

conformer,shape,relative energy (kcal/mol)
1,C1-S2-C5-C6 96°; C8-C9-S10-O11 26°; C9-S10-N13-C14 -75°; S10-N13-C14-Cl15 85°,0.00
2,C1-S2-C5-C6 -94°; C8-C9-S10-O11 148°; C9-S10-N13-C14 75°; S10-N13-C14-Cl15 -83°,0.07
3,C1-S2-C5-C6 -95°; C8-C9-S10-O11 162°; C9-S10-N13-C14 -72°; S10-N13-C14-Cl15 85°,0.41
4,C1-S2-C5-C6 -86°; C8-C9-S10-O11 -2°; C9-S10-N13-C14 -68°; S10-N13-C14-Cl15 85°,0.66